Conformers of CO[C@H]1CCCC[C@@H]1NC(C)=O (calculated, gas phase, atoms numbered as in the SMILES, hydrogens last, from a machine-learned potential, ±0.1 kcal/mol)

| conformer | shape | ΔE (kcal/mol) |
| --- | --- | --- |
| 1 | C1-O2-C3-C4 72°; C7-C8-N9-C10 72°; C8-N9-C10-C11 173°; O2 on C3 equatorial; N9 on C8 equatorial | 0.00 |
| 2 | C1-O2-C3-C4 -67°; C7-C8-N9-C10 77°; C8-N9-C10-C11 175°; O2 on C3 equatorial; N9 on C8 equatorial | 0.65 |
| 3 | C1-O2-C3-C4 152°; C7-C8-N9-C10 156°; C8-N9-C10-C11 -179°; O2 on C3 axial; N9 on C8 axial | 0.82 |
| 4 | C1-O2-C3-C4 83°; C7-C8-N9-C10 -68°; C8-N9-C10-C11 -170°; O2 on C3 equatorial; N9 on C8 equatorial | 0.86 |
| 5 | C1-O2-C3-C4 -62°; C7-C8-N9-C10 126°; C8-N9-C10-C11 171°; O2 on C3 equatorial; N9 on C8 equatorial | 1.37 |